Distorted molecules: calculated positions (Å) and forces (kJ/mol/Å, ±0.9); atoms in the order of the SMILES, hydrogens last

CC(=O)C[C@H]1C[C@H]1OC(F)(F)F

Energy above the relaxed shape: 640.2 kJ/mol

{"atoms": ["C", "C", "O", "C", "C", "C", "C", "O", "C", "F", "F", "F", "H", "H", "H", "H", "H", "H", "H", "H", "H"],
 "positions": [[-2.226, 1.22, -1.5], [-1.795, 0.041, -0.474], [-2.399, -0.034, 0.553], [-0.476, -0.782, -0.752], [-0.113, -1.201, 0.37], [1.402, -1.967, 0.364], [1.291, -0.651, 1.21], [1.844, 0.376, 0.488], [1.636, 1.565, 0.969], [0.235, 1.882, 0.733], [1.698, 1.851, 2.316], [2.204, 2.502, 0.271], [-1.491, 1.79, -1.667], [-2.12, 0.655, -2.587], [-3.078, 1.406, -1.344], [0.173, 0.048, -1.353], [-0.805, -1.492, -1.558], [-0.718, -1.593, 1.092], [1.853, -1.788, -0.389], [1.615, -2.835, 0.869], [1.232, -0.546, 2.217]],
 "forces": [[767.0, -1145.2, -340.0], [17.0, 275.5, -178.0], [-45.3, -64.8, 63.3], [-504.8, 708.7, -1218.8], [1072.3, -527.6, 1079.7], [-745.7, 210.1, 999.9], [-298.3, -327.5, -564.1], [236.7, 86.7, 64.0], [-493.5, 292.6, 28.7], [113.7, -64.4, 36.9], [111.3, -121.3, -169.0], [150.2, -15.2, 16.2], [484.1, 512.5, -16.4], [-82.8, 93.7, 216.3], [-1115.6, 345.6, 209.9], [-93.3, -198.4, 149.9], [53.4, 16.0, 61.9], [-172.1, -98.8, 134.0], [542.3, 192.9, -934.1], [7.5, -179.5, 97.2], [-4.0, 8.2, 262.7]]}

C=CCCC(=S)OCc1ccc(C)cc1

Energy above the relaxed shape: 66.9 kJ/mol

{"atoms": ["C", "C", "C", "C", "C", "S", "O", "C", "C", "C", "C", "C", "C", "C", "C", "H", "H", "H", "H", "H", "H", "H", "H", "H", "H", "H", "H", "H", "H", "H", "H"],
 "positions": [[-0.33, 1.462, 1.509], [-1.1, 0.803, 2.374], [-0.802, -0.573, 2.881], [-1.867, -1.599, 2.453], [-1.927, -1.712, 0.956], [-3.186, -1.211, 0.048], [-0.79, -2.246, 0.512], [-0.506, -2.261, -0.906], [0.225, -1.01, -1.283], [-0.554, 0.035, -1.944], [0.253, 1.224, -2.196], [1.597, 1.378, -1.857], [2.314, 2.667, -2.139], [2.249, 0.312, -1.237], [1.572, -0.868, -0.955], [-0.6, 2.448, 1.159], [0.58, 1.025, 1.116], [-2.019, 1.26, 2.725], [0.174, -0.896, 2.519], [-0.766, -0.57, 3.972], [-1.606, -2.577, 2.863], [-2.848, -1.312, 2.82], [0.116, -3.142, -1.039], [-1.438, -2.372, -1.454], [-1.475, -0.051, -2.164], [-0.269, 2.038, -2.683], [2.168, 2.979, -3.173], [1.937, 3.467, -1.501], [3.383, 2.571, -1.961], [3.294, 0.407, -0.976], [2.091, -1.685, -0.47]],
 "forces": [[-2.5, -3.0, 2.8], [3.1, 2.2, -2.7], [-1.5, -0.9, 0.3], [3.3, -2.4, -0.3], [4.6, -0.8, 0.1], [-1.8, 0.0, -1.1], [-3.9, 0.7, 4.3], [13.5, -17.3, 8.9], [-198.8, 84.6, -92.7], [1061.9, 108.5, 257.3], [-206.9, -126.1, -8.8], [-26.7, -34.5, 6.2], [-6.8, 4.8, -4.0], [2.9, 2.2, -0.6], [-31.5, 26.9, -19.3], [0.0, 0.9, -0.6], [-0.4, 0.6, 0.2], [-0.4, 0.2, 0.2], [0.4, -0.1, 0.0], [0.3, 0.0, -0.3], [-0.9, 0.6, -0.1], [-1.8, 1.0, 0.3], [-0.5, -5.4, 1.0], [0.3, -0.4, 0.1], [-616.6, -56.9, -147.8], [14.0, 19.7, -3.9], [0.2, -0.7, 0.7], [0.9, -0.5, 0.1], [0.1, -2.0, 0.6], [1.3, -0.4, 0.5], [-5.9, -1.9, -1.2]]}

FC(F)CSCc1ccc(C(F)(F)F)cc1

Energy above the relaxed shape: 156.3 kJ/mol

{"atoms": ["F", "C", "F", "C", "S", "C", "C", "C", "C", "C", "C", "F", "F", "F", "C", "C", "H", "H", "H", "H", "H", "H", "H", "H", "H"],
 "positions": [[0.185, 4.173, -1.059], [-0.251, 3.607, 0.151], [-1.523, 3.044, -0.099], [0.759, 2.629, 0.56], [0.403, 1.963, 2.211], [-0.929, 0.722, 1.819], [-0.532, -0.287, 0.865], [-1.075, -0.368, -0.434], [-0.633, -1.208, -1.376], [0.307, -2.209, -0.953], [0.693, -3.3, -2.031], [0.621, -2.808, -3.207], [-0.127, -4.455, -1.767], [1.968, -3.754, -1.734], [0.887, -2.268, 0.363], [0.461, -1.271, 1.296], [-0.482, 4.37, 0.826], [0.76, 1.876, -0.159], [1.661, 3.205, 0.766], [-1.127, 0.295, 2.818], [-1.862, 1.27, 1.481], [-1.787, 0.388, -0.714], [-0.982, -1.259, -2.343], [1.537, -2.975, 0.628], [0.869, -1.271, 2.228]],
 "forces": [[-63.0, -48.6, 110.2], [-149.4, 15.2, -236.6], [145.5, 11.2, -7.0], [-44.9, 78.8, 222.1], [-52.3, -55.4, -31.2], [-147.0, 193.4, 111.6], [193.9, -291.1, -24.6], [-26.6, 236.3, 177.8], [264.3, -331.8, 172.3], [39.9, -54.8, -61.2], [10.9, -63.6, 559.1], [-19.2, -73.8, -156.0], [128.4, 211.2, -156.9], [-129.4, 39.9, -111.1], [-409.6, 403.7, -168.4], [-190.3, 4.7, -463.9], [13.3, 126.7, 96.7], [79.7, -128.2, -115.6], [28.7, -37.9, -67.3], [2.8, 14.8, -43.0], [110.7, -55.7, 44.7], [-30.1, 21.3, 5.2], [-79.0, 16.0, -177.9], [234.8, -257.3, 79.6], [88.0, 25.2, 241.4]]}

COC(=O)/C=C\N(C)CCl

Energy above the relaxed shape: 235.1 kJ/mol

{"atoms": ["C", "O", "C", "O", "C", "C", "N", "C", "C", "Cl", "H", "H", "H", "H", "H", "H", "H", "H", "H", "H"],
 "positions": [[-1.88, 0.787, 3.226], [-0.944, -0.112, 2.626], [-0.456, 0.304, 1.442], [-0.789, 1.361, 0.948], [0.52, -0.662, 0.944], [0.894, -0.553, -0.248], [0.99, -0.13, -1.461], [1.688, -0.722, -2.595], [-0.174, 0.601, -1.802], [-1.561, -0.497, -2.259], [-1.414, 1.75, 3.414], [-2.739, 0.929, 2.576], [-2.178, 0.316, 4.157], [0.835, -1.385, 1.681], [1.874, -1.56, -0.313], [2.65, -1.107, -2.271], [1.106, -1.528, -3.046], [1.861, 0.048, -3.345], [0.015, 1.199, -2.686], [-0.529, 1.192, -0.971]],
 "forces": [[-4.1, -7.2, 8.1], [-14.8, 15.0, 8.1], [-35.1, -9.2, 103.8], [1.0, -0.9, -9.0], [-353.1, 173.4, 512.6], [867.6, -757.9, -297.1], [-219.6, 297.1, -242.1], [19.2, -36.0, 40.5], [-31.4, 75.2, -141.8], [9.1, 3.5, 3.3], [0.7, 1.3, 0.0], [0.5, 0.1, 0.8], [0.2, 3.2, -3.0], [21.5, -4.5, -44.4], [-228.6, 227.6, 29.4], [-3.5, -1.4, 10.1], [-5.0, 2.1, 8.5], [-8.4, 6.3, 11.9], [-17.8, 9.6, -2.7], [1.6, 2.8, 2.8]]}